Bond strengths, calculated (gas phase, 298.15 K, machine-learned potential, ±0.4 kcal/mol):

Nc1cc(Br)[nH]n1

bond	radicals formed	bond dissociation enthalpy (kcal/mol)
C-H	Nc1[c]c(Br)[nH]n1 + [H]	121.7
C-N	[NH2] + Brc1c[c]n[nH]1	109.3
N-H	NC1=N[N]C(Br)=C1 + [H]	91.2
N-H	[NH]c1cc(Br)[nH]n1 + [H]	91.2
C-Br	Nc1c[c][nH]n1 + [Br]	85.8

Nc1cc(CF)n[nH]1

bond	radicals formed	bond dissociation enthalpy (kcal/mol)
C-H	Nc1[c]c(CF)n[nH]1 + [H]	121.0
C-N	[NH2] + FCc1c[c][nH]n1	109.1
C-C	Nc1c[c]n[nH]1 + [CH2]F	108.8
C-F	[CH2]c1cc(N)[nH]n1 + [F]	101.1
C-H	Nc1cc([CH]F)n[nH]1 + [H]	90.5
N-H	NC1=CC(CF)=N[N]1 + [H]	90.3
N-H	[NH]c1cc(CF)n[nH]1 + [H]	85.0

Nc1cc(Cl)[nH]n1

bond	radicals formed	bond dissociation enthalpy (kcal/mol)
C-H	Nc1[c]c(Cl)[nH]n1 + [H]	121.8
C-N	[NH2] + Clc1c[c]n[nH]1	109.4
C-Cl	Nc1c[c][nH]n1 + [Cl]	100.5
N-H	[NH]c1cc(Cl)[nH]n1 + [H]	91.2
N-H	NC1=N[N]C(Cl)=C1 + [H]	90.8

Nc1cc(Cl)n[nH]1

bond	radicals formed	bond dissociation enthalpy (kcal/mol)
C-H	Nc1[c]c(Cl)n[nH]1 + [H]	122.1
C-N	[NH2] + Clc1c[c][nH]n1	109.2
C-Cl	Nc1c[c]n[nH]1 + [Cl]	99.5
N-H	NC1=CC(Cl)=N[N]1 + [H]	89.7
N-H	[NH]c1cc(Cl)n[nH]1 + [H]	85.1

Nc1cc(O)[nH]n1

bond	radicals formed	bond dissociation enthalpy (kcal/mol)
C-H	Nc1[c]c(O)[nH]n1 + [H]	121.0
C-O	Nc1c[c][nH]n1 + [OH]	115.7
C-N	[NH2] + Oc1c[c]n[nH]1	108.8
N-H	[NH]c1cc(O)[nH]n1 + [H]	89.7
N-H	NC1=N[N]C(O)=C1 + [H]	85.0
O-H	Nc1cc([O])[nH]n1 + [H]	73.8

O=C(O)c1cc[nH]n1

bond	radicals formed	bond dissociation enthalpy (kcal/mol)
C-H	O=C(O)c1[c]c[nH]n1 + [H]	122.8
C-H	O=C(O)c1c[c][nH]n1 + [H]	120.4
N-H	O=C(O)C1=N[N]C=C1 + [H]	111.3
C-C	O=[C]O + [c]1cc[nH]n1	110.7
O-H	[O]C(=O)c1cc[nH]n1 + [H]	110.6
C-O	O=[C]c1cc[nH]n1 + [OH]	109.6

O=C(O)c1ccn[nH]1

bond	radicals formed	bond dissociation enthalpy (kcal/mol)
C-H	O=C(O)c1[c]cn[nH]1 + [H]	121.5
C-H	O=C(O)c1c[c]n[nH]1 + [H]	118.1
C-C	O=[C]O + [c]1ccn[nH]1	114.1
N-H	O=C(O)C1=CC=N[N]1 + [H]	113.2
O-H	[O]C(=O)c1ccn[nH]1 + [H]	112.0
C-O	O=[C]c1ccn[nH]1 + [OH]	110.5

O=Cc1cc(F)n[nH]1

bond	radicals formed	bond dissociation enthalpy (kcal/mol)
C-F	O=Cc1c[c]n[nH]1 + [F]	129.4
C-H	O=Cc1[c]c(F)n[nH]1 + [H]	122.6
N-H	O=CC1=CC(F)=N[N]1 + [H]	107.5
C-C	[CH]=O + Fc1c[c][nH]n1	105.7
C-H	O=[C]c1cc(F)n[nH]1 + [H]	92.5